# Reaction enthalpies from bond strengths (computed, isolated molecules, 298.15 K, bond dissociation enthalpies in kJ/mol, from a machine-learned potential, ±2 kJ/mol)

CCCCc1cccc(F)c1 + chloromethane (CCl) → CCCc1cccc(F)c1 + chloroethane (CCCl); broken C-C in CCCCc1cccc(F)c1 373.1, C-Cl in chloromethane (CCl) 349.7; formed C-C in CCCc1cccc(F)c1 377.0, C-Cl in chloroethane (CCCl) 354.2; ΔH 722.8 - 731.2 = -8.4 kJ/mol

CC(=O)c1nc2ccc(C(=O)O)cc2[nH]1 + chloromethane (CCl) → acetic acid (CC(=O)O) + CC(=O)c1nc2ccc(Cl)cc2[nH]1; broken C-C in CC(=O)c1nc2ccc(C(=O)O)cc2[nH]1 449.7, C-Cl in chloromethane (CCl) 349.7; formed C-C in acetic acid (CC(=O)O) 392.3, C-Cl in CC(=O)c1nc2ccc(Cl)cc2[nH]1 405.0; ΔH 799.4 - 797.3 = 2.1 kJ/mol

CN1CCC(CN)CC1=O + ammonia (N) → NCC1CCN(CN)C(=O)C1 + hydrogen ([H][H]); broken C-H in CN1CCC(CN)CC1=O 391.0, N-H in ammonia (N) 448.6; formed C-N in NCC1CCN(CN)C(=O)C1 342.6, H-H in hydrogen ([H][H]) 435.4; ΔH 839.6 - 778.0 = 61.6 kJ/mol